**Bonds broken and formed, calculated (isolated molecules, 298.15 K, bond dissociation enthalpies in kJ/mol, ±2 kJ/mol)**

CC(C)(CCO)C(N)=O + water, O -> CC(C)(O)CCO + formamide, NC=O; broken C-C in CC(C)(CCO)C(N)=O 359, O-H in water, O 496; formed C-O in CC(C)(O)CCO 409, C-H in formamide, NC=O 393; ΔH 855 - 802 = 53 kJ/mol

CC(C)(CCO)[N+](=O)[O-] + hydrogen bromide, Br -> OCCBr + CC(C)[N+](=O)[O-]; broken C-C in CC(C)(CCO)[N+](=O)[O-] 351, Br-H in hydrogen bromide, Br 365; formed C-Br in OCCBr 303, C-H in CC(C)[N+](=O)[O-] 390; ΔH 716 - 693 = 23 kJ/mol

CC(C)(CCl)C(=O)O + water, O -> CC(C)(O)CCl + formic acid, O=CO; broken C-C in CC(C)(CCl)C(=O)O 361, O-H in water, O 496; formed C-O in CC(C)(O)CCl 397, C-H in formic acid, O=CO 412; ΔH 857 - 809 = 48 kJ/mol